Bonds broken and formed (calculated, gas phase, 298.15 K, bond dissociation enthalpies in kcal/mol, ±0.5 kcal/mol)

CC#CC1CCO1 + hydrogen sulfide, S -> methanethiol, CS + C#CC1CCO1: ΔH 9.2 kcal/mol
  broken: C-C in CC#CC1CCO1 125.8, S-H in hydrogen sulfide, S 90.9
  formed: C-S in methanethiol, CS 74.4, C-H in C#CC1CCO1 133.1

C=CCC(=O)C=CC(C)=O + hydrogen, [H][H] -> C=CCC(=O)C=CC=O + methane, C: ΔH -6.1 kcal/mol
  broken: C-C in C=CCC(=O)C=CC(C)=O 85.8, H-H in hydrogen, [H][H] 104.1
  formed: C-H in C=CCC(=O)C=CC=O 91.3, C-H in methane, C 104.7